Computed bond dissociation enthalpy by substituent (isolated molecules, 298.15 K, from a machine-learned potential, ±2 kJ/mol)

substituent	molecule	product	bond dissociation enthalpy (kJ/mol)
acetoxy	CC(=O)OCNC(=O)NCC(C)(C)C	CC(=O)OCNC(=O)N[CH]C(C)(C)C + [H]	399
tert-butyl	CC(C)(C)CNC(=O)NCC(C)(C)C	CC(C)(C)[CH]NC(=O)NCC(C)(C)C + [H]	393
methylsulfonyl	CC(C)(C)CNC(=O)NCS(C)(=O)=O	CC(C)(C)[CH]NC(=O)NCS(C)(=O)=O + [H]	398
cyano	CC(C)(C)CNC(=O)NCC#N	CC(C)(C)[CH]NC(=O)NCC#N + [H]	397
methylthio	CSCNC(=O)NCC(C)(C)C	CSCNC(=O)N[CH]C(C)(C)C + [H]	398
chloro	CC(C)(C)CNC(=O)NCCl	CC(C)(C)[CH]NC(=O)NCCl + [H]	399
formyl	CC(C)(C)CNC(=O)NCC=O	CC(C)(C)[CH]NC(=O)NCC=O + [H]	395
acetamido	CC(=O)NCNC(=O)NCC(C)(C)C	CC(=O)NCNC(=O)N[CH]C(C)(C)C + [H]	398
methoxy	COCNC(=O)NCC(C)(C)C	COCNC(=O)N[CH]C(C)(C)C + [H]	398
cyclopropyl	CC(C)(C)CNC(=O)NCC1CC1	CC(C)(C)[CH]NC(=O)NCC1CC1 + [H]	396
hydroxymethyl	CC(C)(C)CNC(=O)NCCO	CC(C)(C)[CH]NC(=O)NCCO + [H]	399
nitro	CC(C)(C)CNC(=O)NC[N+](=O)[O-]	CC(C)(C)[CH]NC(=O)NC[N+](=O)[O-] + [H]	400
hydroxy	CC(C)(C)CNC(=O)NCO	CC(C)(C)[CH]NC(=O)NCO + [H]	399
fluoro	CC(C)(C)CNC(=O)NCF	CC(C)(C)[CH]NC(=O)NCF + [H]	399
carbamoyl	CC(C)(C)CNC(=O)NCC(N)=O	CC(C)(C)[CH]NC(=O)NCC(N)=O + [H]	399
dimethylamino	CN(C)CNC(=O)NCC(C)(C)C	CN(C)CNC(=O)N[CH]C(C)(C)C + [H]	395
aminomethyl	CC(C)(C)CNC(=O)NCCN	CC(C)(C)[CH]NC(=O)NCCN + [H]	401
trifluoromethyl	CC(C)(C)CNC(=O)NCC(F)(F)F	CC(C)(C)[CH]NC(=O)NCC(F)(F)F + [H]	397
phenyl	CC(C)(C)CNC(=O)NCc1ccccc1	CC(C)(C)[CH]NC(=O)NCc1ccccc1 + [H]	398
amino	CC(C)(C)CNC(=O)NCN	CC(C)(C)[CH]NC(=O)NCN + [H]	398
carboxy	CC(C)(C)CNC(=O)NCC(=O)O	CC(C)(C)[CH]NC(=O)NCC(=O)O + [H]	399
methyl	CCNC(=O)NCC(C)(C)C	CCNC(=O)N[CH]C(C)(C)C + [H]	395
mercapto	CC(C)(C)CNC(=O)NCS	CC(C)(C)[CH]NC(=O)NCS + [H]	407
benzyl	CC(C)(C)CNC(=O)NCCc1ccccc1	CC(C)(C)[CH]NC(=O)NCCc1ccccc1 + [H]	396
acetyl	CC(=O)CNC(=O)NCC(C)(C)C	CC(=O)CNC(=O)N[CH]C(C)(C)C + [H]	395
ethyl	CCCNC(=O)NCC(C)(C)C	CCCNC(=O)N[CH]C(C)(C)C + [H]	395
methoxycarbonyl	COC(=O)CNC(=O)NCC(C)(C)C	COC(=O)CNC(=O)N[CH]C(C)(C)C + [H]	397
H	CNC(=O)NCC(C)(C)C	CNC(=O)N[CH]C(C)(C)C + [H]	393
isopropyl	CC(C)CNC(=O)NCC(C)(C)C	CC(C)CNC(=O)N[CH]C(C)(C)C + [H]	394
vinyl	C=CCNC(=O)NCC(C)(C)C	C=CCNC(=O)N[CH]C(C)(C)C + [H]	397
bromo	CC(C)(C)CNC(=O)NCBr	CC(C)(C)[CH]NC(=O)NCBr + [H]	399
ethynyl	C#CCNC(=O)NCC(C)(C)C	C#CCNC(=O)N[CH]C(C)(C)C + [H]	394

substituent	molecule	product	bond dissociation enthalpy (kJ/mol)
ethynyl	C#CCC(N)(O)CC(C)=O	C#CCC([NH])(O)CC(C)=O + [H]	432
dimethylamino	CC(=O)CC(N)(O)CN(C)C	CC(=O)CC([NH])(O)CN(C)C + [H]	428
H	CC(=O)CC(C)(N)O	CC(=O)CC(C)([NH])O + [H]	430
methoxymethyl	COCCC(N)(O)CC(C)=O	COCCC([NH])(O)CC(C)=O + [H]	429
fluoro	CC(=O)CC(N)(O)CF	CC(=O)CC([NH])(O)CF + [H]	433
cyano	CC(=O)CC(N)(O)CC#N	CC(=O)CC([NH])(O)CC#N + [H]	434
chloromethyl	CC(=O)CC(N)(O)CCCl	CC(=O)CC([NH])(O)CCCl + [H]	428